Bond strengths, computed (gas phase, 298.15 K, ±2 kJ/mol):

CC(=O)OC1CC(N)CO1:

| bond | radicals formed | bond dissociation enthalpy (kJ/mol) |
| --- | --- | --- |
| C-N | CC(=O)OC1C[CH]CO1 + [NH2] | 356 |
| C-O | CC([O])=O + NC1C[CH]OC1 | 375 |
| C-H | CC(=O)OC1C[C](N)CO1 + [H] | 387 |
| C-C | [CH3] + NC1COC(O[C]=O)C1 | 388 |
| C-H | CC(=O)OC1CC(N)[CH]O1 + [H] | 397 |
| C-O | C[C]=O + NC1COC([O])C1 | 407 |
| C-H | CC(=O)O[C]1CC(N)CO1 + [H] | 411 |
| C-H | [CH2]C(=O)OC1CC(N)CO1 + [H] | 413 |
| C-H | CC(=O)OC1[CH]C(N)CO1 + [H] | 416 |
| N-H | CC(=O)OC1CC([NH])CO1 + [H] | 422 |

CC(C)(C)CC(O)CBr:

| bond | radicals formed | bond dissociation enthalpy (kJ/mol) |
| --- | --- | --- |
| C-Br | [CH2]C(O)CC(C)(C)C + [Br] | 306 |
| C-C | [CH2]C(C)(C)C + O[CH]CBr | 345 |
| C-C | [CH3] + C[C](C)CC(O)CBr | 358 |
| C-C | C[C](C)C + [CH2]C(O)CBr | 360 |
| C-C | CC(C)(C)C[CH]O + [CH2]Br | 363 |
| C-H | CC(C)(C)C[C](O)CBr + [H] | 369 |
| C-O | CC(C)(C)C[CH]CBr + [OH] | 384 |
| C-H | CC(C)(C)[CH]C(O)CBr + [H] | 419 |
| C-H | CC(C)(C)CC(O)[CH]Br + [H] | 421 |
| C-H | [CH2]C(C)(C)CC(O)CBr + [H] | 426 |
| O-H | CC(C)(C)CC([O])CBr + [H] | 447 |

O=C(O)c1ccnc(O)c1:

| bond | radicals formed | bond dissociation enthalpy (kJ/mol) |
| --- | --- | --- |
| O-H | [O]c1cc(C(=O)O)ccn1 + [H] | 409 |
| C-C | O=[C]O + Oc1c[c]ccn1 | 438 |
| C-H | O=C(O)c1c[c]nc(O)c1 + [H] | 457 |
| C-O | O=[C]c1ccnc(O)c1 + [OH] | 461 |
| O-H | [O]C(=O)c1ccnc(O)c1 + [H] | 462 |
| C-O | O=C(O)c1c[c]ncc1 + [OH] | 482 |
| C-H | O=C(O)c1[c]c(O)ncc1 + [H] | 486 |
| C-H | O=C(O)c1[c]cnc(O)c1 + [H] | 486 |

O=C(O)C1COC(=O)C1c1ccco1:

| bond | radicals formed | bond dissociation enthalpy (kJ/mol) |
| --- | --- | --- |
| C-H | O=C1OCC(C(=O)O)[C]1c1ccco1 + [H] | 332 |
| C-C | O=[C]O + O=C1OC[CH]C1c1ccco1 | 381 |
| C-H | O=C(O)[C]1COC(=O)C1c1ccco1 + [H] | 389 |
| C-H | O=C(O)C1[CH]OC(=O)C1c1ccco1 + [H] | 408 |
| C-C | O=C1[CH]C(C(=O)O)CO1 + [c]1ccco1 | 448 |
| C-O | O=[C]C1COC(=O)C1c1ccco1 + [OH] | 463 |
| O-H | [O]C(=O)C1COC(=O)C1c1ccco1 + [H] | 465 |
| C-H | O=C(O)C1COC(=O)C1c1c[c]co1 + [H] | 502 |
| C-H | O=C(O)C1COC(=O)C1c1cc[c]o1 + [H] | 503 |
| C-H | O=C(O)C1COC(=O)C1c1[c]cco1 + [H] | 505 |